Vibrations, calculated (isolated molecules, harmonic)

C=C[C@H]1CCC[C@H](Br)N1, C7H12BrN

Harmonic vibrations (cm^-1): 66, 92, 122, 215, 250, 286, 322, 368, 436, 468, 492, 541, 664, 692, 763, 827, 878, 897, 943, 952, 971, 1006, 1021, 1074, 1089, 1104, 1143, 1187, 1202, 1234, 1268, 1292, 1312, 1325, 1352, 1372, 1385, 1395, 1422, 1467, 1476, 1488, 1501, 1512, 1696, 2986, 3032, 3033, 3050, 3093, 3100, 3118, 3144, 3154, 3156, 3240, 3554
Zero-point energy: 479.9 kJ/mol
Entropy at 298.15 K (vibrations below 60 cm^-1 counted as 60): 401.8 J/(mol K)
Rotational constants (GHz): 1.718, 0.729, 0.593

C=C(C)/C(CC(C)(C)C)=N\C, C10H19N

Harmonic vibrations (cm^-1): 40, 79, 81, 126, 162, 181, 222, 236, 252, 268, 275, 284, 295, 321, 361, 382, 403, 416, 470, 483, 608, 644, 708, 764, 806, 896, 930, 933, 952, 952, 954, 962, 1023, 1025, 1051, 1070, 1085, 1112, 1126, 1185, 1224, 1238, 1281, 1306, 1340, 1352, 1400, 1402, 1410, 1428, 1436, 1448, 1472, 1485, 1489, 1490, 1494, 1496, 1502, 1508, 1511, 1514, 1524, 1680, 1690, 3021, 3023, 3024, 3026, 3030, 3036, 3091, 3093, 3094, 3098, 3102, 3102, 3104, 3109, 3113, 3121, 3127, 3142, 3233
Zero-point energy: 711.4 kJ/mol
Entropy at 298.15 K (vibrations below 60 cm^-1 counted as 60): 473.7 J/(mol K)
Rotational constants (GHz): 1.500, 0.787, 0.658

C=CCC/C=C\c1ccco1, C10H12O

Harmonic vibrations (cm^-1): 30, 43, 74, 98, 142, 187, 242, 287, 375, 422, 508, 546, 606, 640, 677, 742, 744, 765, 799, 822, 879, 900, 932, 935, 945, 985, 992, 1009, 1027, 1034, 1047, 1104, 1137, 1185, 1222, 1242, 1262, 1280, 1312, 1317, 1329, 1367, 1425, 1428, 1457, 1488, 1505, 1533, 1601, 1693, 1700, 3033, 3054, 3079, 3115, 3135, 3144, 3154, 3179, 3233, 3257, 3268, 3292
Zero-point energy: 508.2 kJ/mol
Entropy at 298.15 K (vibrations below 60 cm^-1 counted as 60): 432.7 J/(mol K)
Rotational constants (GHz): 2.301, 0.572, 0.475